Conformers, calculated (gas phase, atoms numbered as in the SMILES, hydrogens last, machine-learned potential, ±0.1 kcal/mol)

**N#C[C@@H](Br)CC[N+](=O)[O-]**

| conformer | shape | energy above the lowest (kcal/mol) |
| --- | --- | --- |
| 1 | C2-C3-C5-C6 58°; C3-C5-C6-N7 71°; C5-C6-N7-O8 110° | 0.00 |
| 2 | C2-C3-C5-C6 177°; C3-C5-C6-N7 -72°; C5-C6-N7-O8 70° | 0.06 |
| 3 | C2-C3-C5-C6 -60°; C3-C5-C6-N7 -89°; C5-C6-N7-O8 146° | 1.44 |
| 4 | C2-C3-C5-C6 59°; C3-C5-C6-N7 176°; C5-C6-N7-O8 90° | 1.48 |
| 5 | C2-C3-C5-C6 176°; C3-C5-C6-N7 -176°; C5-C6-N7-O8 88° | 1.49 |

**N#C[C@@H](Br)CCc1ccccc1**

| conformer | shape | energy above the lowest (kcal/mol) |
| --- | --- | --- |
| 1 | C2-C3-C5-C6 60°; C3-C5-C6-C7 57°; C5-C6-C7-C8 72° | 0.00 |
| 2 | C2-C3-C5-C6 174°; C3-C5-C6-C7 -57°; C5-C6-C7-C8 106° | 0.10 |
| 3 | C2-C3-C5-C6 -56°; C3-C5-C6-C7 180°; C5-C6-C7-C8 87° | 1.16 |
| 4 | C2-C3-C5-C6 173°; C3-C5-C6-C7 -179°; C5-C6-C7-C8 88° | 1.57 |
| 5 | C2-C3-C5-C6 -69°; C3-C5-C6-C7 60°; C5-C6-C7-C8 70° | 2.42 |